Calculated reaction enthalpies from bond strengths (isolated molecules, 298.15 K, bond dissociation enthalpies in kJ/mol, machine-learned potential, ±2 kJ/mol):

CCOC(=O)OC + [H][H] -> CC + COC(=O)O
Broken: C-O in CCOC(=O)OC 377, H-H in [H][H] 435
Formed: C-H in CC 423, O-H in COC(=O)O 461
ΔH = 812 - 884 = -72 kJ/mol

COC(=O)COC(=O)OCC(C)(C)C + C -> CC(C)(C)C + COC(=O)COC(=O)OC
Broken: C-C in COC(=O)COC(=O)OCC(C)(C)C 372, C-H in C 438
Formed: C-C in CC(C)(C)C 366, C-H in COC(=O)COC(=O)OC 419
ΔH = 810 - 785 = 25 kJ/mol